Computed tautomers (gas phase, 298.15 K, ±2 kJ/mol)

tautomer A              tautomer B              ΔH (A to B) (kJ/mol)  ΔG (A to B) (kJ/mol)
N=C(O)CC(O)COP(=O)(O)O  NC(=O)CC(O)COP(=O)(O)O  -54.6                 -57.8
NC(O)=CC(O)COP(=O)(O)O  NC(=O)CC(O)COP(=O)(O)O  -98.8                 -93.4
NCCC(O)C=C(O)O          NCCC(O)CC(=O)O          -90.6                 -89.8
NCCC(O)C=[N+]([O-])O    NCCC(O)C[N+](=O)[O-]    -51.2                 -51.0
OOC(O)=CC(O)CC1CC1      O=C(CC(O)CC1CC1)OO      -104.3                -102.6